Conformers, calculated (gas phase, atoms numbered as in the SMILES, hydrogens last, from a machine-learned potential, ±0.4 kJ/mol):

C=C[C@@H](O/C=C/B(O)O)c1ccc(Cl)cc1

conformer: shape | relative energy (kJ/mol)
1: C1-C2-C3-O4 124°; C2-C3-O4-C5 -165°; C3-O4-C5-C6 -3°; C5-C6-B7-O8 178°; C6-B7-O8-H23 -1° | 0.00
2: C1-C2-C3-O4 131°; C2-C3-O4-C5 -78°; C3-O4-C5-C6 0°; C5-C6-B7-O8 -1°; C6-B7-O8-H23 180° | 3.56
3: C1-C2-C3-O4 0°; C2-C3-O4-C5 -170°; C3-O4-C5-C6 -174°; C5-C6-B7-O8 2°; C6-B7-O8-H23 -179° | 4.58

C1CNCC[C@@H]2CCC[C@@H]2C1

conformer: shape; relative energy (kJ/mol)
1: differs in other angles; 0.00
2: differs in other angles; 3.74
3: differs in other angles; 8.33
4: differs in other angles; 13.68
5: differs in other angles; 20.19

C1CNCC[C@@H]2CCC[C@H]2C1

1: differs in other angles; 0.00
2: differs in other angles; 7.83
3: differs in other angles; 8.78
4: differs in other angles; 18.71

CC(=O)[C@@H](NC(=O)c1ccccc1)C(C)(C)C

conformer: shape | relative energy (kJ/mol)
1: C1-C2-C4-N5 140°; C2-C4-N5-C6 -130°; C4-N5-C6-O7 -7°; N5-C6-C8-C9 17°; C2-C4-C14-C15 -64° | 0.00
2: C1-C2-C4-N5 138°; C2-C4-N5-C6 -128°; C4-N5-C6-O7 -10°; N5-C6-C8-C9 158°; C2-C4-C14-C15 175° | 0.57
3: C1-C2-C4-N5 131°; C2-C4-N5-C6 -85°; C4-N5-C6-O7 -9°; N5-C6-C8-C9 20°; C2-C4-C14-C15 52° | 3.34
4: C1-C2-C4-N5 54°; C2-C4-N5-C6 -111°; C4-N5-C6-O7 6°; N5-C6-C8-C9 -18°; C2-C4-C14-C15 60° | 9.67
5: C1-C2-C4-N5 -23°; C2-C4-N5-C6 -68°; C4-N5-C6-O7 5°; N5-C6-C8-C9 160°; C2-C4-C14-C15 -59° | 10.06

C#COC(=O)c1nnnc(S)c1C(=O)CN(C)CC(C)=O

1: C2-O3-C4-O5 2°; O3-C4-C6-N7 34°; N9-C10-S11-H23 172°; C10-C12-C13-O14 40°; C12-C13-C15-N16 8° | 0.00
2: C2-O3-C4-O5 0°; O3-C4-C6-N7 1°; N9-C10-S11-H23 -7°; C10-C12-C13-O14 80°; C12-C13-C15-N16 -172° | 7.15
3: C2-O3-C4-O5 0°; O3-C4-C6-N7 51°; N9-C10-S11-H23 -10°; C10-C12-C13-O14 -125°; C12-C13-C15-N16 24° | 9.26
4: C2-O3-C4-O5 -1°; O3-C4-C6-N7 -9°; N9-C10-S11-H23 7°; C10-C12-C13-O14 -59°; C12-C13-C15-N16 -73° | 13.26
5: C2-O3-C4-O5 -5°; O3-C4-C6-N7 121°; N9-C10-S11-H23 6°; C10-C12-C13-O14 133°; C12-C13-C15-N16 -30° | 17.05

CC(C)(C)N1COCC[C@@H]2CC[C@@H]21

conformer: shape; relative energy (kJ/mol)
1: C1-C2-N5-C6 66°; 0.00
2: C1-C2-N5-C6 162°; 15.19
3: C1-C2-N5-C6 62°; 18.62